Reaction enthalpies from bond strengths (calculated, gas phase, 298.15 K, bond dissociation enthalpies in kJ/mol, machine-learned potential, ±1.8 kJ/mol):

CC(C)C(=O)O + hydrogen bromide, Br -> CC(C)(Br)C(=O)O + hydrogen, [H][H]; broken C-H in CC(C)C(=O)O 376, Br-H in hydrogen bromide, Br 365; formed C-Br in CC(C)(Br)C(=O)O 248, H-H in hydrogen, [H][H] 435; ΔH 741 - 683 = 58 kJ/mol